Relaxed molecules, calculated positions (Å). Atoms in the order of the SMILES, hydrogens last

## CN(C)/C=C/C=C\C=C\C1CCC1

C1: at (-0.507, 3.980, 1.025)
N2: at (0.891, 4.184, 0.735)
C3: at (1.548, 5.159, 1.582)
C4: at (1.635, 3.075, 0.395)
C5: at (1.174, 1.830, 0.148)
C6: at (2.064, 0.781, -0.294)
C7: at (1.732, -0.502, -0.562)
C8: at (0.404, -1.071, -0.460)
C9: at (0.114, -2.353, -0.736)
C10: at (-1.237, -2.955, -0.629)
C11: at (-1.420, -4.251, 0.204)
C12: at (-2.459, -4.722, -0.836)
C13: at (-1.816, -3.739, -1.837)
H14: at (-0.660, 3.346, 1.909)
H15: at (-0.977, 4.945, 1.200)
H16: at (-0.996, 3.507, 0.175)
H17: at (1.035, 6.115, 1.503)
H18: at (1.560, 4.855, 2.636)
H19: at (2.576, 5.292, 1.252)
H20: at (2.694, 3.278, 0.289)
H21: at (0.125, 1.606, 0.276)
H22: at (3.103, 1.064, -0.414)
H23: at (2.518, -1.177, -0.881)
H24: at (-0.406, -0.424, -0.138)
H25: at (0.916, -3.015, -1.060)
H26: at (-1.958, -2.204, -0.301)
H27: at (-0.517, -4.859, 0.158)
H28: at (-1.727, -4.146, 1.242)
H29: at (-3.462, -4.401, -0.560)
H30: at (-2.481, -5.777, -1.096)
H31: at (-2.458, -3.200, -2.529)
H32: at (-1.010, -4.219, -2.394)

Double bonds: C4=C5, C6=C7, C8=C9

## CC(=O)NC#CCc1ccncc1

C1: at (-2.247, 1.895, -0.406)
C2: at (-1.912, 2.973, 0.585)
O3: at (-2.416, 4.072, 0.601)
N4: at (-0.952, 2.640, 1.531)
C5: at (-0.320, 1.451, 1.603)
C6: at (0.220, 0.373, 1.645)
C7: at (0.888, -0.928, 1.609)
C8: at (1.069, -1.400, 0.185)
C9: at (2.112, -0.923, -0.603)
C10: at (2.224, -1.367, -1.913)
N11: at (1.379, -2.233, -2.480)
C12: at (0.380, -2.681, -1.718)
C13: at (0.185, -2.300, -0.395)
H14: at (-3.007, 2.275, -1.078)
H15: at (-1.359, 1.605, -0.965)
H16: at (-2.609, 1.007, 0.111)
H17: at (-0.726, 3.366, 2.191)
H18: at (1.862, -0.842, 2.091)
H19: at (0.313, -1.666, 2.170)
H20: at (2.827, -0.216, -0.205)
H21: at (3.032, -1.013, -2.540)
H22: at (-0.298, -3.383, -2.188)
H23: at (-0.646, -2.704, 0.169)

Double bond: C2=O3
Triple bond: C5#C6
Aromatic bonds: C8:C9, C8:C13, C9:C10, C10:N11, N11:C12, C12:C13